Computed dissociation curves of CN(C)C and Cc1ccccc1, C···C (gas phase, molecules kept rigid in the shapes that they have in contact, zero with the same shapes far apart, ±0.1 kcal/mol)

distance (Å): energy (kcal/mol)
- 3.21: -1.8
- 3.41: -3.7
- 3.61: -4.2
- 3.81: -3.9
- 4.01: -3.4
- 4.31: -2.6
- 4.61: -1.9
- 5.11: -1.1
- 5.61: -0.6
- 6.61: -0.2
- 7.61: -0.1
- 9.61: 0.0